# Electron affinities of radicals (calculated, gas phase, 298.15 K, ±0.7 kcal/mol)

radical: anion, electron affinity (kcal/mol)
- CC(C)(C)c1cc(CCc2ccc(N[NH])cc2)ncc1C=O: CC(C)(C)c1cc(CCc2ccc(N[NH-])cc2)ncc1C=O, 22.7
- CC(C)(C)c1cc(CCc2ccc([N]N)cc2)ncc1C=O: CC(C)(C)c1cc(CCc2ccc([N-]N)cc2)ncc1C=O, 35.8
- CC(C)(C)c1cc([O])co1: CC(C)(C)c1cc([O-])co1, 39.0
- CC(C)(C)c1cc(C(=O)[C]2CC(O)CCO2)nnn1: CC(C)(C)c1cc(C(=O)[C-]2CC(O)CCO2)nnn1, 50.2
- CC(C)(C)c1cc(C(=O)C2CC([O])CCO2)nnn1: CC(C)(C)c1cc(C(=O)C2CC([O-])CCO2)nnn1, 57.1
- CC(C)(C)c1cc(C#CC2OCCC2[O])no1: CC(C)(C)c1cc(C#CC2OCCC2[O-])no1, 58.1